**Computed geometry of NC[C@@H]1CC[C@H]1Cc1ccccc1, C12H17N (isolated molecules, Å, at the energy minimum)**

Rotational constants (GHz): 1.468, 0.526, 0.460

30
NC[C@@H]1CC[C@H]1Cc1ccccc1
C 2.4870 -1.3795 1.0065
C -3.5425 0.5352 -0.8275
C -3.0925 1.0494 0.3823
H -0.2373 -2.2815 1.2369
H 3.6554 -0.2623 -0.4733
C 1.1654 -0.9431 0.3363
H 2.9165 -2.3328 0.7058
H 2.2697 2.1226 -1.0423
H -0.0599 2.4370 -0.5790
C -1.9981 0.4740 1.0214
C -2.8979 -0.5638 -1.3882
H -4.3885 0.9828 -1.3288
H 3.8138 0.4501 1.1413
H -3.5906 1.8989 0.8280
C -1.8079 -1.1359 -0.7439
C -1.3376 -0.6199 0.4658
C 3.1451 -0.0903 0.4752
H -0.4467 1.0874 -1.3773
H 1.0863 -1.3714 -0.6672
H -0.0032 -0.7817 2.1202
C 1.7354 0.4993 0.2332
H 2.3916 -1.3615 2.0927
H 1.4088 1.0934 1.0929
C -0.1144 -1.2013 1.1174
H -1.6478 0.8824 1.9609
H 1.8488 0.6529 -1.8906
H -1.3112 -1.9906 -1.1864
N 0.2372 1.8333 -1.3351
H -3.2448 -0.9740 -2.3262
C 1.5600 1.2911 -1.0509